Computed isomers (gas phase, 298.15 K):

**C11H13F2N (±1 kJ/mol)**

isomer	ΔH relative to the lowest isomer listed (kJ/mol)
C/N=C(/Cc1ccccc1)CC(F)F	0
C/N=C(\Cc1ccccc1)CC(F)F	1

**C18H37N3 (±1.3 kJ/mol)**

isomer	ΔH relative to the lowest isomer listed (kJ/mol)
CC[C@@H]1[C@@H](C(C)(C)C)C[C@](/C=C/C(C)C)(N(C)C)N[C@H]1N	5
CC[C@H]1[C@@H](C(C)(C)C)C[C@@](/C=C\C(C)C)(N(C)C)N[C@H]1N	10
CC[C@H]1[C@H](N)N[C@](/C=C/C(C)C)(N(C)C)C[C@H]1C(C)(C)C	0

**C11H13FO2S (±3 kJ/mol)**

isomer	ΔH relative to the lowest isomer listed (kJ/mol)
CS[C@H](Cc1ccc(F)cc1)OC(C)=O	0
CS(=O)(=O)[C@H]1CC[C@@H]1c1ccc(F)cc1	115
CS[C@H](O)CC(=O)Cc1ccc(F)cc1	45

**C3H2FNOS (±1.4 kJ/mol)**

isomer	ΔH relative to the lowest isomer listed (kJ/mol)
Fc1coc(S)n1	61
Fc1cc(S)on1	157
Oc1nc(F)cs1	0
Fc1cnoc1S	184
Fc1cc(S)no1	155
Oc1csc(F)n1	9